# Computed reaction enthalpies from bond strengths (isolated molecules, 298.15 K, bond dissociation enthalpies in kcal/mol, ±0.5 kcal/mol)

C#CCC(N)S + CCl (chloromethane) → C#CC (propyne) + NC(S)CCl
Broken: C-C in C#CCC(N)S 125.6, C-Cl in CCl (chloromethane) 83.6
Formed: C-C in C#CC (propyne) 126.2, C-Cl in NC(S)CCl 84.7
ΔH = 209.2 - 210.9 = -1.7 kcal/mol

CC(=O)c1cncs1 + [H][H] (hydrogen) → O=Cc1cncs1 + C (methane)
Broken: C-C in CC(=O)c1cncs1 85.6, H-H in [H][H] (hydrogen) 104.1
Formed: C-H in O=Cc1cncs1 90.4, C-H in C (methane) 104.7
ΔH = 189.7 - 195.1 = -5.4 kcal/mol

C#CC1CCCCC1N + ClCl (chlorine) → NCl + C#CC1CCCCC1Cl
Broken: N-C in C#CC1CCCCC1N 88.4, Cl-Cl in ClCl (chlorine) 57.8
Formed: N-Cl in NCl 61.3, C-Cl in C#CC1CCCCC1Cl 86.0
ΔH = 146.2 - 147.3 = -1.1 kcal/mol

O=C1CC(S)CCN1 + C (methane) → CS (methanethiol) + O=C1CCCCN1
Broken: S-C in O=C1CC(S)CCN1 73.8, C-H in C (methane) 104.7
Formed: S-C in CS (methanethiol) 74.4, C-H in O=C1CCCCN1 98.9
ΔH = 178.5 - 173.3 = 5.2 kcal/mol